Geometry, calculated (gas phase, Å, at the energy minimum)

12
C4H4ClN3
N -0.6328 0.5430 -1.9227
N -0.8301 -0.9638 -0.2077
H 1.1943 1.7264 -0.3148
H 1.7761 0.7821 1.9219
Cl -1.1725 -2.7962 1.5819
C 0.7185 0.8339 0.0617
C -0.2540 0.1448 -0.6798
H -0.4371 1.4831 -2.2087
N 0.4766 -0.8101 1.7845
C 1.0386 0.3065 1.2897
C -0.4186 -1.3598 0.9877
H -1.4591 0.1102 -2.2939

Structure: Nc1ccnc(Cl)n1

40
C14H24O2
H -0.8794 -3.5324 -1.7190
H -0.5505 0.4378 3.1449
H 0.9131 -1.4826 2.2522
H 2.4796 -1.0968 1.5797
H 1.5052 -3.5821 -2.3162
C 0.7277 -1.8453 -0.4320
C -1.5537 -2.3689 -3.4653
H 0.7637 3.1890 3.0442
C 1.4622 0.5906 2.4815
C 0.0707 2.4518 3.4503
H -0.9197 2.9077 3.4934
H 1.1864 -2.5241 -3.7844
C -0.5476 -2.8008 -2.4435
H -2.4243 -1.1323 -2.2531
H -1.7082 2.7941 -0.8555
C -0.6085 0.0256 0.5015
H 1.8776 0.4265 3.4781
C 0.0582 1.1793 2.6142
H 1.3936 0.1516 -0.2731
C 0.3796 -1.7404 -1.8739
H -1.0837 -1.6677 -4.1642
H -0.2492 3.5984 -1.4293
H -0.4243 1.8628 -1.6218
H -1.6492 1.6471 1.4129
O 0.9035 -2.9266 0.0933
C -0.6256 2.6964 -0.9489
C -0.6037 1.3678 1.2382
H -1.9039 -3.2252 -4.0392
C 0.0233 2.4977 0.4157
C 0.8082 -0.5456 0.3382
O -2.7131 -1.7984 -2.8810
H 1.0939 2.3271 0.2849
H 2.1178 1.3173 1.9923
H -1.0977 0.1264 -0.4690
H -0.0673 3.4249 0.9828
H 0.3853 2.2336 4.4709
H 0.2980 -0.7439 -2.2884
C 1.4640 -0.7183 1.7001
C 0.8951 -2.8288 -2.7903
H -1.1970 -0.6935 1.0788

Structure: CC[C@H]1C[C@H](C(=O)[C@H]2C[C@@H]2CO)CC[C@H]1C

40
C14H24O2
H 1.3211 -4.2836 -0.3877
H 0.2534 1.2476 -2.2588
C 0.8228 -2.1678 -0.3220
H -0.8382 4.0854 1.4888
C 1.9581 -3.6563 1.6054
H 2.9587 -3.2454 1.4360
H -2.9936 1.8772 -0.4936
H -0.5850 -2.5928 1.3330
H -1.6298 2.5516 1.8401
H 1.3690 -2.1564 2.6247
H 2.8580 1.2955 0.4845
H -0.1855 3.1809 -0.7767
O 1.3790 -3.1127 2.7650
H -2.2311 3.5841 0.5403
H 2.2742 2.2058 -0.9034
H -2.9713 -0.6260 -0.9505
C -2.9245 0.1373 -1.7293
H -1.0177 -3.4230 -0.2440
C -0.9547 1.2111 -0.4870
H -2.3669 -0.2760 -2.5680
H -2.1582 2.1345 -2.0093
C 1.4042 0.2701 -0.7321
O 1.4776 -0.7217 1.4459
C 1.9671 1.5355 -0.0958
H -1.1250 0.5322 0.3613
C 0.9480 2.2480 0.7861
H -0.3413 -0.3511 -1.8529
C -0.3785 2.5178 0.0771
C -1.3304 3.2252 1.0343
H 2.0996 -0.0985 -1.4949
C 0.0651 0.5642 -1.4244
H 1.3695 3.1940 1.1327
C 1.1284 -3.5059 0.3406
C 1.2532 -0.8735 0.2553
H 2.0706 -4.7233 1.7941
C -2.2950 1.4181 -1.1927
C -0.2565 -2.9803 0.3798
H -3.9408 0.3226 -2.0744
H 0.7539 1.6433 1.6740
H 0.7925 -2.1877 -1.4018

Structure: CC[C@H]1C[C@H](C(=O)[C@@H]2C[C@@H]2CO)CC[C@@H]1C

19
C6H7BO5
O -0.3606 -1.9264 -2.4181
O -1.5547 -0.2617 -3.2653
H 1.3745 3.8527 1.3523
C -0.8832 -0.8483 -2.2916
H 0.3444 -2.8813 2.3442
H 0.9928 0.2379 1.8433
H 1.6826 2.4030 2.4574
O -1.4494 1.0837 -1.1156
O 0.2423 -1.9638 2.0819
H 0.2020 2.4060 -0.2305
H -0.1292 -2.8262 -0.9385
B 0.0200 -1.8688 0.7374
C 0.4985 0.5771 0.9395
H -1.8657 0.5853 -2.8937
C -0.8400 0.0299 -1.0138
C -0.1050 -0.3866 0.1899
O -0.0662 -3.0021 0.0123
C 0.6298 1.9949 0.6708
C 1.2671 2.7945 1.5382

Structure: C=C/C=C(/B(O)O)C(=O)C(=O)O

19
C6H7BO5
O -1.3363 2.6382 -0.3993
C -1.0494 -3.0609 0.6918
C 2.5831 0.3892 -0.2630
H -3.2546 1.3059 -0.7303
O 2.7359 -0.7789 -0.4837
H 0.8846 -1.3956 0.3910
H -1.8910 -3.7282 0.8035
C -0.0697 0.4161 -0.1021
O 3.5958 1.2413 -0.1387
H -0.4408 2.9642 -0.2406
C 1.2143 1.1165 -0.1237
C -1.2188 -1.7713 0.3614
O -2.5610 0.6598 -0.5757
H 3.1970 2.1214 -0.0248
H -2.2033 -1.3644 0.1944
O 1.3091 2.3419 -0.0617
H -0.0603 -3.4700 0.8512
C -0.0664 -0.9107 0.2135
B -1.3681 1.2854 -0.3631

Structure: C=C/C=C(\B(O)O)C(=O)C(=O)O

36
C11H19ClN2O3
H -0.7082 1.1193 -0.1224
H -2.4724 -0.4329 0.5493
C -0.6356 0.0724 -0.4297
H -1.6425 -2.2614 -1.5600
N -2.0120 -2.0442 -0.6420
C -2.9350 0.0155 -1.4386
C 0.2235 -0.0396 -1.7112
H 1.8873 2.6811 2.5882
Cl 1.4689 -2.8917 2.2548
C 1.3578 1.7610 2.8180
H -1.3701 -2.4688 0.0176
H 0.6516 0.4577 -4.4563
N 0.4032 -0.6750 0.3106
H 0.3712 2.0109 3.2110
C -2.0016 -0.6040 -0.4254
C 1.3815 -0.4465 -0.7771
H -0.0987 -0.8535 -2.3590
C 0.7541 -0.2895 1.6466
H 1.9168 1.2196 3.5856
C 1.9132 -1.1727 2.1077
H 2.2688 -0.8557 3.0830
H 2.7251 -1.1057 1.3894
O -2.6414 0.9517 -2.1447
H -3.9235 -0.4680 -1.5103
H 1.9507 -1.3326 -1.0548
C -0.4613 -0.3960 2.5520
H -0.9869 0.9695 -4.0624
C 0.4151 1.2451 -2.4878
C 0.0661 1.2262 -3.9489
O 1.2744 1.0449 1.6024
H 0.2628 2.1972 -4.3921
H 2.0379 0.4030 -0.5862
H -0.1852 -0.2638 3.5964
O 0.8476 2.2326 -1.9354
H -1.1880 0.3715 2.2889
H -0.9152 -1.3772 2.4428

Structure: CO[C@](C)(CCl)N1C[C@H](C(C)=O)[C@H]1[C@H](N)C=O